**Bond lengths and angles of NC(=O)C(=O)C(=O)CCO, calculated (isolated molecules, atoms numbered as in the SMILES, hydrogens last)**

bond,length (Å)
N1-C2,1.338
C2=O3,1.219
C2-C4,1.529
C4=O5,1.207
C4-C6,1.531
C6=O7,1.208
C6-C8,1.496
C8-C9,1.532
C9-O10,1.405
N1-H11,1.005
N1-H12,1.003
C8-H13,1.094
C8-H14,1.087
C9-H15,1.096
C9-H16,1.088
O10-H17,0.966

angle,value (degrees)
N1-C2-O3,126.3
N1-C2-C4,114.0
O3-C2-C4,119.6
C2-C4-O5,122.1
C2-C4-C6,115.4
O5-C4-C6,122.5
C4-C6-O7,115.6
C4-C6-C8,118.1
O7-C6-C8,126.3
C6-C8-C9,110.7
C8-C9-O10,112.3